**Electron affinities of radicals, computed (gas phase, 298.15 K, from a machine-learned potential, ±2 kJ/mol)**

{"radical": "C=CCNC(=O)O[CH]C(N)=O", "anion": "C=CCNC(=O)O[CH-]C(N)=O", "electron_affinity_kj_per_mol": 143}
{"radical": "[CH2]C(=O)c1cccc(CCC(C)C)c1", "anion": "[CH2-]C(=O)c1cccc(CCC(C)C)c1", "electron_affinity_kj_per_mol": 201}
{"radical": "[CH2]S(=O)(=O)c1cccc(S)n1", "anion": "[CH2-]S(=O)(=O)c1cccc(S)n1", "electron_affinity_kj_per_mol": 243}
{"radical": "COC(O)([S])C[N+](=O)[O-]", "anion": "COC(O)([S-])C[N+](=O)[O-]", "electron_affinity_kj_per_mol": 303}
{"radical": "C=CCNC(=O)OCC([NH])=O", "anion": "C=CCNC(=O)OCC([NH-])=O", "electron_affinity_kj_per_mol": 304}
{"radical": "CS(=O)(=O)c1cccc([S])n1", "anion": "CS(=O)(=O)c1cccc([S-])n1", "electron_affinity_kj_per_mol": 309}
{"radical": "C=CC[N]C(=O)OCC(N)=O", "anion": "C=CC[N-]C(=O)OCC(N)=O", "electron_affinity_kj_per_mol": 316}